Calculated heats of reaction (gas phase, 298.15 K, ±0.5 kcal/mol)

reaction	heat of reaction (kcal/mol)
[O-][O+]=CC(F)(F)F + C ⇌ C=[O+][O-] + CC(F)(F)F	-7.9
[O-][O+]=CC(F)(F)F + C ⇌ CC=[O+][O-] + FC(F)F	-10.4